Calculated isomers (gas phase, 298.15 K)

C14H25N3OS2 (±0.04 eV)

isomer: relative enthalpy (eV)
CC(=O)N[C@H]1CCCS[C@@H]1CN[C@H]1N[C@H]2CC[C@H](S)[C@@H]12: 0.392
C1CN[C@H]2SOC[C@H]2[C@H](SC[C@@]23CCN[C@@H]2NCC3)C1: 1.702
CS[C@H]1CNC[C@H](C(=O)N[C@H]2SCC[C@@H]3CCN[C@H]32)C1: 0.000

C16H12BrN5 (±0.014 eV)

Br[C@H]1C[C@H]1C#Cc1ccc(Nc2nnc[nH]2)c2ccncc12: 0.010
Br[C@H]1C[C@@H]1C#Cc1ccc(Nc2nnc[nH]2)c2ccncc12: 0.000